**Conformers of c1cc([C@H]2CSCS2)ccn1, calculated (isolated molecules, atoms numbered as in the SMILES, hydrogens last, machine-learned potential, ±0.1 kcal/mol)**

conformer: shape; energy above the lowest (kcal/mol)
1: C2-C3-C4-C5 -22°; 0.00
2: C2-C3-C4-C5 120°; 0.35